Computed bonds broken and formed (isolated molecules, 298.15 K, bond dissociation enthalpies in kJ/mol, ±2 kJ/mol):

N#Cc1ncc([N+](=O)[O-])cn1 + hydrogen chloride (Cl) → N#Cc1ncc(Cl)cn1 + O=[NH+][O-]: ΔH 21 kJ/mol
  broken: C-N in N#Cc1ncc([N+](=O)[O-])cn1 289, Cl-H in hydrogen chloride (Cl) 431
  formed: C-Cl in N#Cc1ncc(Cl)cn1 405, N-H in O=[NH+][O-] 294